**Reaction thermochemistry, computed (gas phase, 298.15 K, ±0.7 kcal/mol)**

reaction: type, ΔH (kcal/mol)
- CCC1CC(Br)(C(F)(F)F)C1Br → CCC1C=C(C(F)(F)F)C1 + bromine (BrBr): reverse of the addition of bromine to the C=C bond, 31.1